# Computed conformers (isolated molecules, atoms numbered as in the SMILES, hydrogens last, machine-learned potential, ±0.004 eV)

## CCO[C@H](O)Cc1nc(C#CSCCO)oc1[N+](=O)[O-]

conformer: shape | energy above the lowest (eV)
- 1: C1-C2-O3-C4 104°; C2-O3-C4-O5 -60°; O3-C4-O5-H27 -71°; O3-C4-C6-C7 56°; C4-C6-C7-N8 49°; hydrogen bond O5-H···N8 2.04 Å | 0.000
- 2: C1-C2-O3-C4 98°; C2-O3-C4-O5 -68°; O3-C4-O5-H27 -67°; O3-C4-C6-C7 173°; C4-C6-C7-N8 -97° | 0.079
- 3: C1-C2-O3-C4 98°; C2-O3-C4-O5 -69°; O3-C4-O5-H27 -59°; O3-C4-C6-C7 -59°; C4-C6-C7-N8 -66° | 0.084
- 4: C1-C2-O3-C4 -178°; C2-O3-C4-O5 -69°; O3-C4-O5-H27 -67°; O3-C4-C6-C7 174°; C4-C6-C7-N8 -98° | 0.087
- 5: C1-C2-O3-C4 -172°; C2-O3-C4-O5 61°; O3-C4-O5-H27 63°; O3-C4-C6-C7 -51°; C4-C6-C7-N8 102° | 0.123

## N#C[C@](N)(Cc1ccncc1)[C@H]1CO1

- 1: C2-C3-N4-H15 -57°; C2-C3-C5-C6 65°; C3-C5-C6-C7 -86°; C2-C3-C12-C13 -154° | 0.000
- 2: C2-C3-N4-H15 55°; C2-C3-C5-C6 65°; C3-C5-C6-C7 -85°; C2-C3-C12-C13 -22° | 0.011
- 3: C2-C3-N4-H15 64°; C2-C3-C5-C6 -64°; C3-C5-C6-C7 -97°; C2-C3-C12-C13 -155° | 0.037
- 4: C2-C3-N4-H15 -51°; C2-C3-C5-C6 -170°; C3-C5-C6-C7 101°; C2-C3-C12-C13 -153° | 0.053
- 5: C2-C3-N4-H15 62°; C2-C3-C5-C6 -172°; C3-C5-C6-C7 -84°; C2-C3-C12-C13 -17° | 0.074

## CN(C)/C=C\[C@H](O)C(F)(F)F

- 1: C1-N2-C4-C5 109°; C4-C5-C6-O7 18°; C5-C6-O7-H21 -23°; C5-C6-C8-F9 -175° | 0.000
- 2: C1-N2-C4-C5 10°; C4-C5-C6-O7 -140°; C5-C6-O7-H21 -178°; C5-C6-C8-F9 54° | 0.110
- 3: C1-N2-C4-C5 5°; C4-C5-C6-O7 -128°; C5-C6-O7-H21 -40°; C5-C6-C8-F9 179° | 0.111

## O=C(Oc1cncc(B(O)O)c1)N1CC[C@H]2CC[C@H]2C1

- 1: O1-C2-O3-C4 0°; C2-O3-C4-C5 59°; C7-C8-B9-O10 -4°; C8-B9-O10-H23 -1°; C8-B9-O11-H24 179° | 0.000
- 2: O1-C2-O3-C4 -1°; C2-O3-C4-C5 -128°; C7-C8-B9-O10 4°; C8-B9-O10-H23 180°; C8-B9-O11-H24 -179° | 0.086
- 3: O1-C2-O3-C4 -2°; C2-O3-C4-C5 129°; C7-C8-B9-O10 150°; C8-B9-O10-H23 -4°; C8-B9-O11-H24 -6° | 0.123
- 4: O1-C2-O3-C4 4°; C2-O3-C4-C5 62°; C7-C8-B9-O10 0°; C8-B9-O10-H23 -179°; C8-B9-O11-H24 180° | 0.134